A distorted molecule: computed positions (Å), displacements from the relaxed shape (Å), forces (eV/Å, ±0.009) and work on the way back, half of force times distance (eV); atoms in the order of the SMILES, hydrogens last

Br[C@H]1[C@@H]2[C@@H](c3ccccc3)[C@H]12:

atom x y z dx dy dz Fx Fy Fz work
Br1 3.490 2.068 2.192 -0.038 -0.134 -0.186 2.405 4.409 4.427 0.753
C2 2.903 0.801 1.190 -0.021 -0.094 0.073 -1.054 1.301 -2.284 0.133
C3 1.700 0.135 1.441 0.074 -0.107 0.032 1.211 0.300 -4.359 0.041
C4 1.464 0.031 -0.047 0.199 0.164 -0.054 -4.327 -4.511 -0.308 0.792
C5 0.099 -0.350 -0.425 0.275 -0.012 -0.098 -8.671 1.640 -0.133 1.196
C6 -0.804 0.491 -1.341 -0.039 0.127 0.036 1.727 -3.205 -0.001 0.237
C7 -2.212 0.110 -1.767 -0.115 -0.040 -0.056 8.177 2.454 2.384 0.586
C8 -2.766 -0.796 -1.011 0.090 -0.024 -0.013 -3.033 -3.113 2.727 0.117
C9 -2.322 -1.475 0.124 -0.046 0.002 0.074 16.045 14.416 -9.136 0.693
C10 -0.827 -1.157 0.416 0.116 0.104 0.034 -6.886 6.649 -10.457 0.231
C11 1.867 1.332 0.160 0.132 0.077 -0.148 3.707 -3.453 2.310 0.059
H12 3.696 0.318 0.799 -0.068 -0.034 0.099 2.340 -1.899 -1.651 0.129
H13 1.179 0.285 2.270 0.144 0.020 -0.036 -2.913 0.626 2.847 0.255
H14 2.033 -0.694 -0.497 0.077 0.092 0.029 2.431 -1.379 -1.167 -0.013
H15 -0.141 1.129 -1.927 0.034 0.048 0.006 -0.887 0.555 -0.289 0.003
H16 -2.490 0.797 -2.447 0.052 0.095 0.081 -2.060 1.388 -2.433 0.086
H17 -3.749 -1.093 -1.155 0.143 -0.154 0.104 -2.072 -0.150 -1.043 0.191
H18 -2.806 -2.047 0.507 0.054 0.148 -0.101 -9.679 -11.852 8.449 1.565
H19 -0.447 -1.694 0.991 0.045 0.118 -0.207 5.945 -8.151 9.673 1.348
H20 1.210 2.056 0.060 -0.032 -0.147 -0.140 -2.403 3.975 0.443 0.285

Sum of the work: 8.686 eV. Energy above the relaxed shape: 8.277 eV